**Computed bonds broken and formed (gas phase, 298.15 K, bond dissociation enthalpies in kcal/mol, ±0.5 kcal/mol)**

CC(C)CSCCO + Br -> CC(C)CBr + OCCS; broken C-S in CC(C)CSCCO 73.9, Br-H in Br 87.2; formed C-Br in CC(C)CBr 71.8, S-H in OCCS 87.3; ΔH 161.1 - 159.1 = 2.0 kcal/mol

CC(C)CSCCl + N -> CC(C)CN + SCCl; broken C-S in CC(C)CSCCl 75.9, N-H in N 107.2; formed C-N in CC(C)CN 85.6, S-H in SCCl 87.4; ΔH 183.1 - 173.0 = 10.1 kcal/mol

CC(C)CSCO + Cl -> OCCl + CC(C)CS; broken C-S in CC(C)CSCO 72.0, Cl-H in Cl 103.0; formed C-Cl in OCCl 83.2, S-H in CC(C)CS 86.7; ΔH 175.0 - 169.9 = 5.1 kcal/mol